# Calculated conformers (isolated molecules, atoms numbered as in the SMILES, hydrogens last, from a machine-learned potential, ±0.1 kcal/mol)

## O=C(Oc1cnc2[nH]cnc2c1)c1ncns1

conformer	shape	relative energy (kcal/mol)
1	O1-C2-O3-C4 0°; C2-O3-C4-C5 -80°; O1-C2-C13-N14 179°	0.00
2	O1-C2-O3-C4 1°; C2-O3-C4-C5 122°; O1-C2-C13-N14 1°	0.41
3	O1-C2-O3-C4 1°; C2-O3-C4-C5 69°; O1-C2-C13-N14 0°	0.46

## O=C(Oc1cnc2c(c1)CCC2)c1cnccn1

conformer	shape	relative energy (kcal/mol)
1	O1-C2-O3-C4 0°; C2-O3-C4-C5 -131°; O1-C2-C13-C14 -1°	0.00
2	O1-C2-O3-C4 0°; C2-O3-C4-C5 130°; O1-C2-C13-C14 -174°	0.93
3	O1-C2-O3-C4 -2°; C2-O3-C4-C5 -72°; O1-C2-C13-C14 176°	1.40
4	O1-C2-O3-C4 151°; C2-O3-C4-C5 -51°; O1-C2-C13-C14 -30°	4.42
5	O1-C2-O3-C4 -154°; C2-O3-C4-C5 54°; O1-C2-C13-C14 31°	4.47

## O=C(Oc1cnc2c(n1)CCCCC2)c1cccnc1

conformer	shape	relative energy (kcal/mol)
1	O1-C2-O3-C4 5°; C2-O3-C4-C5 -99°; O1-C2-C15-C16 4°	0.00
2	O1-C2-O3-C4 -7°; C2-O3-C4-C5 108°; O1-C2-C15-C16 1°	0.10
3	O1-C2-O3-C4 -4°; C2-O3-C4-C5 93°; O1-C2-C15-C16 -4°	0.15
4	O1-C2-O3-C4 -1°; C2-O3-C4-C5 54°; O1-C2-C15-C16 -3°	0.33
5	O1-C2-O3-C4 1°; C2-O3-C4-C5 -54°; O1-C2-C15-C16 -174°	0.40

## O=C(Oc1cnc2cc[nH]c2c1)c1nnnc2ccccc12

conformer	shape	relative energy (kcal/mol)
1	O1-C2-O3-C4 0°; C2-O3-C4-C5 -124°; O1-C2-C13-N14 -141°	0.00
2	O1-C2-O3-C4 2°; C2-O3-C4-C5 -87°; O1-C2-C13-N14 -142°	0.06
3	O1-C2-O3-C4 3°; C2-O3-C4-C5 -73°; O1-C2-C13-N14 -143°	0.06